Geometry, calculated (gas phase, Å, at the energy minimum)

27
C11H14NP
H 1.36 -3.46 -0.93
C 0.84 3.47 2.55
C -0.69 -0.38 -1.60
C 1.16 -2.41 -1.13
H 1.60 -2.14 -2.09
P -0.66 -2.15 -1.14
H -1.34 -0.60 -3.62
C 0.57 2.62 1.50
C 0.38 1.87 4.09
H -0.27 1.63 -0.91
H -0.21 -0.06 3.39
H 1.15 4.49 2.35
N 0.75 3.13 3.84
H -0.28 -0.70 1.08
C 0.09 0.94 3.11
H -1.10 1.13 -3.02
C 0.17 1.30 1.77
C -1.07 -2.96 -2.73
C -1.06 0.06 -2.82
H 0.68 2.97 0.48
H 0.31 1.60 5.14
C -0.35 0.60 -0.57
H -0.94 -4.03 -2.59
C -0.15 0.32 0.73
H 1.61 -1.82 -0.34
H -2.11 -2.78 -2.98
H -0.43 -2.63 -3.55
SMILES: C=C(/C=C/c1ccncc1)P(C)C

27
C11H14NP
H 2.08 -0.77 -0.64
N 1.39 3.75 0.33
C -0.32 0.52 -1.93
C 0.75 2.75 0.93
C -0.21 -3.14 1.84
P -1.08 -2.65 0.31
C 0.27 1.60 -1.12
H 1.97 4.52 -1.49
H -0.32 0.90 0.83
C 0.92 2.66 -1.76
H -0.71 0.84 -2.89
H 0.68 2.81 2.01
H -2.73 -0.87 0.19
H 0.16 -2.28 2.40
C 0.18 1.67 0.27
H -1.81 -0.76 1.70
H 0.61 -3.81 1.62
H -0.92 -3.68 2.47
H -3.07 -1.99 1.52
C 0.11 -1.49 -0.45
H -0.94 -1.41 -2.34
C 1.46 3.69 -1.00
C -0.41 -0.78 -1.63
C 1.40 -1.39 -0.08
H 1.80 -1.93 0.76
H 1.01 2.68 -2.84
C -2.28 -1.44 1.00
SMILES: C=C(/C=C\c1ccncc1)P(C)C

24
C8H13N3
C -0.26 1.11 1.46
C 2.41 -0.09 -0.84
H -3.08 -2.07 -0.66
H 2.10 0.42 -1.76
N -0.14 -0.63 -0.19
C -1.61 0.84 1.64
C -1.44 -0.87 -0.01
H 3.49 1.66 0.64
C 0.46 0.33 0.53
H -3.27 -0.40 1.02
H -2.18 1.42 2.35
H -2.35 -0.85 -2.56
N -1.87 -1.70 -2.32
H 0.21 1.90 2.02
H -1.53 -2.89 -0.66
C 2.43 1.71 0.84
H 2.30 1.79 1.92
N 1.81 0.50 0.34
C -2.22 -0.17 0.90
H 2.12 -1.13 -0.92
C -2.02 -1.95 -0.89
H -0.89 -1.53 -2.50
H 3.49 -0.02 -0.74
H 2.02 2.61 0.37
SMILES: CN(C)c1cccc(CN)n1

21
C7H9F3O2
C 1.26 1.17 2.50
C -1.08 -1.02 -1.37
H 1.48 2.73 1.38
O 0.17 -0.96 -2.04
C 0.06 -0.21 0.81
H 1.17 1.03 3.57
H -2.14 -2.65 -0.33
C -1.20 -2.11 -0.38
H -0.91 1.14 2.10
F -0.49 0.50 -3.58
F 0.47 1.24 -1.82
H -1.92 -0.77 -2.01
C -1.14 -0.67 0.09
H 2.13 0.59 2.16
H -0.31 -2.70 -0.21
O 1.47 2.56 2.32
H -2.07 -0.23 0.42
C 0.43 0.20 -2.66
H 1.01 -0.64 0.51
C 0.03 0.69 1.79
F 1.60 0.10 -3.25
SMILES: OC/C=C/[C@@H]1C[C@@H]1OC(F)(F)F

21
C7H9F3O2
C 1.99 1.32 -0.08
C 1.19 -1.97 1.25
C -2.49 0.73 -0.74
O -3.25 -0.30 -0.11
H 0.66 -0.29 -1.81
H -2.14 1.45 -0.00
O 1.88 -1.03 0.58
C 1.49 0.30 0.87
C -1.35 0.15 -1.52
H -2.62 -0.87 0.36
F 1.37 -1.87 2.58
C 0.51 0.98 -0.05
H 2.32 2.27 0.32
C -0.06 0.24 -1.20
H -3.19 1.24 -1.40
F -0.13 -1.91 1.04
H -1.63 -0.45 -2.38
H -0.14 1.69 0.44
H 1.45 0.52 1.92
F 1.62 -3.15 0.86
H 2.54 0.95 -0.93
SMILES: OC/C=C\[C@@H]1C[C@@H]1OC(F)(F)F

21
C7H9F3O2
C 1.03 0.35 -1.08
C -1.42 0.76 -0.49
F -1.02 0.04 2.17
C -0.30 -0.20 -0.78
H -2.16 -0.79 -1.85
H -0.34 -1.13 -0.22
H 3.09 0.50 -0.97
C -2.12 0.67 1.72
H 3.35 -0.78 1.01
H -1.23 1.82 -0.50
C -1.44 0.00 -1.76
H 1.10 -0.87 1.64
F -3.13 0.30 2.48
C 2.22 -0.04 -0.61
H 2.93 -2.00 -0.17
C 2.54 -1.13 0.37
O 1.46 -1.61 1.14
H 1.03 1.19 -1.78
H -1.24 0.56 -2.67
O -2.41 0.37 0.45
F -1.91 1.98 1.91
SMILES: OC/C=C\[C@@H]1C[C@H]1OC(F)(F)F